Computed positions (Å), a molecule relaxed and distorted. Atoms in the order of the SMILES, hydrogens last

C=C(C)CO/C=C\c1ccccc1:

1.605 eV higher:
{"atoms": ["C", "C", "C", "C", "O", "C", "C", "C", "C", "C", "C", "C", "C", "H", "H", "H", "H", "H", "H", "H", "H", "H", "H", "H", "H", "H", "H"],
 "positions": [[-4.056, -0.698, -0.338], [-2.804, -1.187, -0.436], [-2.052, -1.82, 0.537], [-1.95, -0.832, -1.676], [-0.669, -0.177, -1.389], [-0.835, 1.113, -0.852], [0.246, 1.695, -0.221], [1.543, 1.111, 0.282], [2.015, -0.156, -0.124], [3.242, -0.51, 0.284], [4.024, 0.201, 1.129], [3.608, 1.503, 1.422], [2.303, 2.024, 0.969], [-4.666, -0.896, 0.534], [-4.469, -0.059, -1.102], [-2.749, -2.083, 1.386], [-1.67, -2.813, 0.213], [-1.139, -1.367, 0.906], [-1.647, -1.72, -2.245], [-2.602, -0.113, -2.344], [-1.72, 1.56, -1.121], [-0.009, 2.69, 0.092], [1.432, -0.758, -0.861], [3.586, -1.564, 0.002], [5.081, -0.079, 1.433], [4.235, 2.138, 2.062], [1.975, 3.028, 1.369]]}

Relaxed:
{"atoms": ["C", "C", "C", "C", "O", "C", "C", "C", "C", "C", "C", "C", "C", "H", "H", "H", "H", "H", "H", "H", "H", "H", "H", "H", "H", "H", "H"],
 "positions": [[-4.014, -0.683, -0.344], [-2.752, -1.093, -0.462], [-2.037, -1.883, 0.59], [-1.959, -0.781, -1.697], [-0.697, -0.189, -1.383], [-0.791, 1.061, -0.863], [0.192, 1.661, -0.178], [1.498, 1.135, 0.215], [1.981, -0.126, -0.164], [3.228, -0.564, 0.269], [4.021, 0.241, 1.081], [3.557, 1.497, 1.458], [2.312, 1.935, 1.028], [-4.607, -0.928, 0.527], [-4.488, -0.098, -1.121], [-2.685, -2.079, 1.442], [-1.69, -2.837, 0.187], [-1.155, -1.345, 0.936], [-1.707, -1.694, -2.235], [-2.522, -0.124, -2.366], [-1.727, 1.575, -1.051], [-0.028, 2.672, 0.137], [1.379, -0.757, -0.797], [3.581, -1.538, -0.032], [4.989, -0.105, 1.413], [4.163, 2.135, 2.086], [1.956, 2.913, 1.326]]}